# Computed enthalpies of homolysis of Cc1cncc(O)c1 (isolated molecules, 298.15 K, machine-learned potential, ±0.5 kcal/mol)

bond: radicals formed | enthalpy of homolysis (kcal/mol)
O-H: Cc1cncc([O])c1 + [H] | 87.9
C-H: [CH2]c1cncc(O)c1 + [H] | 90.0
C-C: [CH3] + Oc1c[c]cnc1 | 103.8
C-H: Cc1cn[c]c(O)c1 + [H] | 106.2
C-H: Cc1[c]ncc(O)c1 + [H] | 108.1
C-O: Cc1c[c]cnc1 + [OH] | 111.1
C-H: Cc1[c]c(O)cnc1 + [H] | 113.0